Computed reaction enthalpies from bond strengths (isolated molecules, 298.15 K, bond dissociation enthalpies in kJ/mol, machine-learned potential, ±2 kJ/mol)

CC(=O)CC(=O)N(C)CCN + CCl -> CC(=O)N(C)CCN + CC(=O)CCl: ΔH 8.3 kJ/mol
  broken: C-C in CC(=O)CC(=O)N(C)CCN 338.6, C-Cl in CCl 349.7
  formed: C-C in CC(=O)N(C)CCN 361.1, C-Cl in CC(=O)CCl 318.9

OCc1cc(C2CC2)ccn1 + O -> OCc1cc(O)ccn1 + C1CC1: ΔH 43.9 kJ/mol
  broken: C-C in OCc1cc(C2CC2)ccn1 474.6, O-H in O 496.4
  formed: C-O in OCc1cc(O)ccn1 472.4, C-H in C1CC1 454.7

COC(=O)C(NC(=O)c1ccccc1)N(C)C + Cl -> CN(C)C(NC(=O)c1ccccc1)C(=O)OCCl + [H][H]: ΔH 67.3 kJ/mol
  broken: C-H in COC(=O)C(NC(=O)c1ccccc1)N(C)C 418.4, Cl-H in Cl 431.1
  formed: C-Cl in CN(C)C(NC(=O)c1ccccc1)C(=O)OCCl 346.8, H-H in [H][H] 435.4

C=COCC(F)F + C -> C=CC + OCC(F)F: ΔH -11.0 kJ/mol
  broken: C-O in C=COCC(F)F 423.6, C-H in C 438.0
  formed: C-C in C=CC 423.0, O-H in OCC(F)F 449.6